# Computed conformers (gas phase, atoms numbered as in the SMILES, hydrogens last, machine-learned potential, ±0.4 kJ/mol)

## Fc1ccc([C@@H]2N[C@@H]2Cc2ccccc2)cc1

conformer: shape | energy above the lowest (kJ/mol)
1: C4-C5-C6-N7 161°; N7-C8-C9-C10 -34°; C8-C9-C10-C11 -110° | 0.0
2: C4-C5-C6-N7 -3°; N7-C8-C9-C10 -158°; C8-C9-C10-C11 103° | 3.2
3: C4-C5-C6-N7 180°; N7-C8-C9-C10 -160°; C8-C9-C10-C11 -76° | 3.2
4: C4-C5-C6-N7 172°; N7-C8-C9-C10 -160°; C8-C9-C10-C11 -73° | 3.3

## Fc1ccc([C@@H]2N[C@H]2Cc2ccccc2)cc1

1: C4-C5-C6-N7 -167°; N7-C8-C9-C10 41°; C8-C9-C10-C11 90° | 0.0
2: C4-C5-C6-N7 -170°; N7-C8-C9-C10 160°; C8-C9-C10-C11 88° | 4.5
3: C4-C5-C6-N7 9°; N7-C8-C9-C10 158°; C8-C9-C10-C11 -94° | 4.6
4: C4-C5-C6-N7 -55°; N7-C8-C9-C10 157°; C8-C9-C10-C11 87° | 8.4

## Fc1ccc([C@@H]2N[C@H]2Oc2ccccc2)cc1

1: C4-C5-C6-N7 -173°; N7-C8-O9-C10 156°; C8-O9-C10-C11 176° | 0.0
2: C4-C5-C6-N7 9°; N7-C8-O9-C10 -84°; C8-O9-C10-C11 -170° | 0.7

## Fc1ccc([C@@H]2N[C@@H]2S)cc1

1: C4-C5-C6-N7 -4°; N7-C8-S9-H17 -55° | 0.0
2: C4-C5-C6-N7 -27°; N7-C8-S9-H17 -74° | 6.5

## Fc1ccc([C@@H]2N[C@H]2S)cc1

1: C4-C5-C6-N7 13°; N7-C8-S9-H17 -80° | 0.0
2: C4-C5-C6-N7 15°; N7-C8-S9-H17 139° | 5.9
3: C4-C5-C6-N7 -57°; N7-C8-S9-H17 158° | 16.7
4: C4-C5-C6-N7 121°; N7-C8-S9-H17 29° | 17.2

## Fc1ccc([C@@H]2N[C@@H]2c2ccc(Cl)cc2)cc1

1: C4-C5-C6-N7 169°; N7-C8-C9-C10 8° | 0.0
2: C4-C5-C6-N7 136°; N7-C8-C9-C10 162° | 12.0
3: C4-C5-C6-N7 161°; N7-C8-C9-C10 -163° | 15.2